Calculated conformers (isolated molecules, atoms numbered as in the SMILES, hydrogens last, machine-learned potential, ±0.1 kcal/mol)

CC(=O)N[C@](N)(C#N)C[Si](C)(C)C

conformer: shape | relative energy (kcal/mol)
- 1: C1-C2-N4-C5 173°; C2-N4-C5-N6 58°; N4-C5-N6-H18 64°; N4-C5-C9-Si10 -172°; C5-C9-Si10-C11 -43°; hydrogen bond N6-H···O3 2.18 Å | 0.00
- 2: C1-C2-N4-C5 -179°; C2-N4-C5-N6 57°; N4-C5-N6-H18 -63°; N4-C5-C9-Si10 -71°; C5-C9-Si10-C11 48°; hydrogen bond N6-H···O3 2.19 Å | 0.29
- 3: C1-C2-N4-C5 -178°; C2-N4-C5-N6 -57°; N4-C5-N6-H18 62°; N4-C5-C9-Si10 -173°; C5-C9-Si10-C11 -44°; hydrogen bond N6-H···O3 2.25 Å | 0.32
- 4: C1-C2-N4-C5 -176°; C2-N4-C5-N6 57°; N4-C5-N6-H18 -64°; N4-C5-C9-Si10 56°; C5-C9-Si10-C11 61°; hydrogen bond N6-H···O3 2.21 Å | 0.68
- 5: C1-C2-N4-C5 178°; C2-N4-C5-N6 59°; N4-C5-N6-H18 -61°; N4-C5-C9-Si10 -178°; C5-C9-Si10-C11 -53°; hydrogen bond N6-H···O3 2.17 Å | 1.31

CC#CCC(=S)OCc1ccc(Cl)cc1

- 1: C3-C4-C5-S6 104°; C4-C5-O7-C8 169°; C5-O7-C8-C9 -77°; O7-C8-C9-C10 -48° | 0.00
- 2: C3-C4-C5-S6 121°; C4-C5-O7-C8 178°; C5-O7-C8-C9 -174°; O7-C8-C9-C10 64° | 0.46
- 3: C3-C4-C5-S6 116°; C4-C5-O7-C8 177°; C5-O7-C8-C9 -175°; O7-C8-C9-C10 -113° | 0.47
- 4: C3-C4-C5-S6 -109°; C4-C5-O7-C8 -176°; C5-O7-C8-C9 178°; O7-C8-C9-C10 -61° | 0.49
- 5: C3-C4-C5-S6 121°; C4-C5-O7-C8 178°; C5-O7-C8-C9 -176°; O7-C8-C9-C10 -104° | 0.51

CN(C)[C@H]1CCC[C@H]2SCC[C@@]21CCO

- 1: C1-N2-C4-C5 140°; C11-C12-C13-C14 -41°; C12-C13-C14-O15 -69°; C13-C14-O15-H38 35°; N2 on C4 equatorial; S9 on C8 equatorial; C11 on C12 equatorial; C13 on C12 axial; hydrogen bond O15-H···N2 1.79 Å | 0.00
- 2: C1-N2-C4-C5 93°; C11-C12-C13-C14 -41°; C12-C13-C14-O15 -165°; C13-C14-O15-H38 -176°; N2 on C4 equatorial; S9 on C8 equatorial; C11 on C12 equatorial; C13 on C12 axial | 4.04
- 3: C1-N2-C4-C5 140°; C11-C12-C13-C14 -62°; C12-C13-C14-O15 169°; C13-C14-O15-H38 174°; N2 on C4 equatorial; S9 on C8 equatorial; C11 on C12 equatorial; C13 on C12 axial | 5.49
- 4: C1-N2-C4-C5 100°; C11-C12-C13-C14 -35°; C12-C13-C14-O15 -63°; C13-C14-O15-H38 17°; hydrogen bond O15-H···N2 1.78 Å | 6.90
- 5: C1-N2-C4-C5 96°; C11-C12-C13-C14 65°; C12-C13-C14-O15 -176°; C13-C14-O15-H38 -176°; N2 on C4 equatorial; S9 on C8 equatorial; C11 on C12 equatorial; C13 on C12 axial | 7.00

CN(C)[C@H]1CCC[C@@H]2SCC[C@]21CCO

- 1: C1-N2-C4-C5 20°; C11-C12-C13-C14 52°; C12-C13-C14-O15 170°; C13-C14-O15-H38 58°; N2 on C4 axial; S9 on C8 equatorial; C11 on C12 equatorial; C13 on C12 axial | 0.00
- 2: C1-N2-C4-C5 23°; C11-C12-C13-C14 83°; C12-C13-C14-O15 -57°; C13-C14-O15-H38 -175°; N2 on C4 axial; S9 on C8 equatorial; C11 on C12 equatorial; C13 on C12 axial | 0.34
- 3: C1-N2-C4-C5 -45°; C11-C12-C13-C14 48°; C12-C13-C14-O15 174°; C13-C14-O15-H38 -57°; N2 on C4 axial; S9 on C8 equatorial; C11 on C12 equatorial; C13 on C12 axial | 1.55
- 4: C1-N2-C4-C5 144°; C11-C12-C13-C14 -141°; C12-C13-C14-O15 78°; C13-C14-O15-H38 -33°; N2 on C4 axial; S9 on C8 equatorial; C11 on C12 equatorial; C13 on C12 axial | 2.87
- 5: C1-N2-C4-C5 81°; C11-C12-C13-C14 53°; C12-C13-C14-O15 166°; C13-C14-O15-H38 173° | 3.07